Calculated conformers (isolated molecules, atoms numbered as in the SMILES, hydrogens last, machine-learned potential, ±0.1 kcal/mol):

CN(C)C[C@@H](CC=O)[C@@H]1CO1:

| conformer | shape | energy above the lowest (kcal/mol) |
| --- | --- | --- |
| 1 | C1-N2-C4-C5 68°; N2-C4-C5-C6 57°; C4-C5-C6-C7 -162°; C5-C6-C7-O8 9°; C4-C5-C9-C10 141° | 0.00 |
| 2 | C1-N2-C4-C5 -154°; N2-C4-C5-C6 62°; C4-C5-C6-C7 -63°; C5-C6-C7-O8 140°; C4-C5-C9-C10 144° | 0.70 |
| 3 | C1-N2-C4-C5 -166°; N2-C4-C5-C6 60°; C4-C5-C6-C7 -168°; C5-C6-C7-O8 -118°; C4-C5-C9-C10 145° | 1.09 |
| 4 | C1-N2-C4-C5 -168°; N2-C4-C5-C6 57°; C4-C5-C6-C7 -179°; C5-C6-C7-O8 -135°; C4-C5-C9-C10 -105° | 1.55 |
| 5 | C1-N2-C4-C5 -171°; N2-C4-C5-C6 49°; C4-C5-C6-C7 52°; C5-C6-C7-O8 93°; C4-C5-C9-C10 142° | 1.75 |

C#CC/C=C\C(=O)C[N+](=O)[O-]:

| conformer | shape | energy above the lowest (kcal/mol) |
| --- | --- | --- |
| 1 | C2-C3-C4-C5 172°; C4-C5-C6-O7 8°; C5-C6-C8-N9 24°; C6-C8-N9-O10 77° | 0.00 |
| 2 | C2-C3-C4-C5 178°; C4-C5-C6-O7 1°; C5-C6-C8-N9 -17°; C6-C8-N9-O10 95° | 0.02 |
| 3 | C2-C3-C4-C5 161°; C4-C5-C6-O7 14°; C5-C6-C8-N9 21°; C6-C8-N9-O10 81° | 0.04 |

C=CCc1nccc(Oc2ccccc2)n1:

| conformer | shape | energy above the lowest (kcal/mol) |
| --- | --- | --- |
| 1 | C1-C2-C3-C4 -119°; C2-C3-C4-N5 115°; C7-C8-O9-C10 178°; C8-O9-C10-C11 -82° | 0.00 |
| 2 | C1-C2-C3-C4 117°; C2-C3-C4-N5 79°; C7-C8-O9-C10 -177°; C8-O9-C10-C11 78° | 0.10 |
| 3 | C1-C2-C3-C4 120°; C2-C3-C4-N5 70°; C7-C8-O9-C10 -178°; C8-O9-C10-C11 80° | 0.16 |
| 4 | C1-C2-C3-C4 119°; C2-C3-C4-N5 80°; C7-C8-O9-C10 176°; C8-O9-C10-C11 107° | 0.22 |

COc1cccnc1SC:

| conformer | shape | energy above the lowest (kcal/mol) |
| --- | --- | --- |
| 1 | C1-O2-C3-C4 0°; N7-C8-S9-C10 0° | 0.00 |
| 2 | C1-O2-C3-C4 84°; N7-C8-S9-C10 -4° | 2.32 |

CC(=O)[C@@H](O)CC(C)C:

| conformer | shape | energy above the lowest (kcal/mol) |
| --- | --- | --- |
| 1 | C1-C2-C4-O5 -180°; C2-C4-O5-H14 -2°; C2-C4-C6-C7 -176°; C4-C6-C7-C8 175°; hydrogen bond O5-H···O3 1.98 Å | 0.00 |
| 2 | C1-C2-C4-O5 -179°; C2-C4-O5-H14 -5°; C2-C4-C6-C7 -74°; C4-C6-C7-C8 68°; hydrogen bond O5-H···O3 1.99 Å | 1.16 |
| 3 | C1-C2-C4-O5 178°; C2-C4-O5-H14 0°; C2-C4-C6-C7 164°; C4-C6-C7-C8 63°; hydrogen bond O5-H···O3 1.96 Å | 1.42 |
| 4 | C1-C2-C4-O5 166°; C2-C4-O5-H14 9°; C2-C4-C6-C7 161°; C4-C6-C7-C8 61°; hydrogen bond O5-H···O3 1.97 Å | 1.90 |

C=C(C)[C@@H](N)C(=O)NCC#N:

| conformer | shape | energy above the lowest (kcal/mol) |
| --- | --- | --- |
| 1 | C1-C2-C4-N5 -18°; C2-C4-N5-H18 -165°; C2-C4-C6-O7 79°; C4-C6-N8-C9 178°; C6-N8-C9-C10 125° | 0.00 |
| 2 | C1-C2-C4-N5 119°; C2-C4-N5-H18 -44°; C2-C4-C6-O7 75°; C4-C6-N8-C9 170°; C6-N8-C9-C10 -95° | 0.73 |
| 3 | C1-C2-C4-N5 117°; C2-C4-N5-H18 -44°; C2-C4-C6-O7 76°; C4-C6-N8-C9 -179°; C6-N8-C9-C10 111° | 1.02 |
| 4 | C1-C2-C4-N5 129°; C2-C4-N5-H18 -89°; C2-C4-C6-O7 -142°; C4-C6-N8-C9 -174°; C6-N8-C9-C10 90° | 1.14 |